**Calculated effects of one substituent (gas phase, 298.15 K, ±0.6 kcal/mol)**

Bond dissociation enthalpy

substituent,molecule,product,bond dissociation enthalpy (kcal/mol)
ethyl,CCc1cccc2cc(Cc3ccccc3)[nH]c12,CCc1[c]ccc2cc(Cc3ccccc3)[nH]c12 + [H],112.9
aminomethyl,NCc1cccc2cc(Cc3ccccc3)[nH]c12,NCc1[c]ccc2cc(Cc3ccccc3)[nH]c12 + [H],112.9
H,c1ccc(Cc2cc3ccccc3[nH]2)cc1,[c]1ccc2cc(Cc3ccccc3)[nH]c2c1 + [H],112.9
methyl,Cc1cccc2cc(Cc3ccccc3)[nH]c12,Cc1[c]ccc2cc(Cc3ccccc3)[nH]c12 + [H],113.0
hydroxymethyl,OCc1cccc2cc(Cc3ccccc3)[nH]c12,OCc1[c]ccc2cc(Cc3ccccc3)[nH]c12 + [H],113.1
vinyl,C=Cc1cccc2cc(Cc3ccccc3)[nH]c12,C=Cc1[c]ccc2cc(Cc3ccccc3)[nH]c12 + [H],113.2
methoxy,COc1cccc2cc(Cc3ccccc3)[nH]c12,COc1[c]ccc2cc(Cc3ccccc3)[nH]c12 + [H],113.2
amino,Nc1cccc2cc(Cc3ccccc3)[nH]c12,Nc1[c]ccc2cc(Cc3ccccc3)[nH]c12 + [H],113.5
formyl,O=Cc1cccc2cc(Cc3ccccc3)[nH]c12,O=Cc1[c]ccc2cc(Cc3ccccc3)[nH]c12 + [H],113.7
methylthio,CSc1cccc2cc(Cc3ccccc3)[nH]c12,CSc1[c]ccc2cc(Cc3ccccc3)[nH]c12 + [H],113.7
hydroxy,Oc1cccc2cc(Cc3ccccc3)[nH]c12,Oc1[c]ccc2cc(Cc3ccccc3)[nH]c12 + [H],113.8
mercapto,Sc1cccc2cc(Cc3ccccc3)[nH]c12,Sc1[c]ccc2cc(Cc3ccccc3)[nH]c12 + [H],113.9
ethynyl,C#Cc1cccc2cc(Cc3ccccc3)[nH]c12,C#Cc1[c]ccc2cc(Cc3ccccc3)[nH]c12 + [H],114.2
bromo,Brc1cccc2cc(Cc3ccccc3)[nH]c12,Brc1[c]ccc2cc(Cc3ccccc3)[nH]c12 + [H],114.3
chloro,Clc1cccc2cc(Cc3ccccc3)[nH]c12,Clc1[c]ccc2cc(Cc3ccccc3)[nH]c12 + [H],114.7
cyano,N#Cc1cccc2cc(Cc3ccccc3)[nH]c12,N#Cc1[c]ccc2cc(Cc3ccccc3)[nH]c12 + [H],114.7
fluoro,Fc1cccc2cc(Cc3ccccc3)[nH]c12,Fc1[c]ccc2cc(Cc3ccccc3)[nH]c12 + [H],115.4

substituent,molecule,product,bond dissociation enthalpy (kcal/mol)
chloromethyl,O=Cc1cccc(CCCl)c1,O=Cc1c[c]ccc1 + [CH2]CCl,102.7
allyl,C=CCCc1cccc(C=O)c1,[CH2]CC=C + O=Cc1c[c]ccc1,103.5
H,Cc1cccc(C=O)c1,[CH3] + O=Cc1c[c]ccc1,103.5
carboxymethyl,O=Cc1cccc(CCC(=O)O)c1,O=Cc1c[c]ccc1 + [CH2]CC(=O)O,103.6
isopropyl,CC(C)Cc1cccc(C=O)c1,[CH2]C(C)C + O=Cc1c[c]ccc1,103.9
2-oxopropyl,CC(=O)CCc1cccc(C=O)c1,[CH2]CC(C)=O + O=Cc1c[c]ccc1,103.9
2-hydroxyethyl,O=Cc1cccc(CCCO)c1,O=Cc1c[c]ccc1 + [CH2]CCO,104.1
hydroxymethyl,O=Cc1cccc(CCO)c1,O=Cc1c[c]ccc1 + [CH2]CO,104.2
cyanomethyl,N#CCCc1cccc(C=O)c1,[CH2]CC#N + O=Cc1c[c]ccc1,104.2
methoxymethyl,COCCc1cccc(C=O)c1,[CH2]COC + O=Cc1c[c]ccc1,104.2
aminomethyl,NCCc1cccc(C=O)c1,[CH2]CN + O=Cc1c[c]ccc1,104.3
benzyl,O=Cc1cccc(CCc2ccccc2)c1,O=Cc1c[c]ccc1 + [CH2]Cc1ccccc1,104.9

Deprotonation enthalpy

substituent,molecule,product,deprotonation enthalpy (kcal/mol)
cyano,N#CC(N)CC(F)(F)F,N#CC([NH-])CC(F)(F)F,368.7
dimethylphosphino,CP(C)C(N)CC(F)(F)F,CP(C)C([NH-])CC(F)(F)F,376.1
fluoromethyl,NC(CF)CC(F)(F)F,[NH-]C(CF)CC(F)(F)F,379.8
ethyl,CCC(N)CC(F)(F)F,CCC([NH-])CC(F)(F)F,385.8
methyl,CC(N)CC(F)(F)F,CC([NH-])CC(F)(F)F,386.9
H,NCCC(F)(F)F,[NH-]CCC(F)(F)F,388.2